# Conformers of C=C[C@@H](S/C=C/C(C)(C)C)C1CCC1, computed (gas phase, atoms numbered as in the SMILES, hydrogens last, ±0.004 eV)

conformer: shape | energy above the lowest (eV)
1: C1-C2-C3-S4 116°; C2-C3-S4-C5 -62°; C3-S4-C5-C6 -143°; C5-C6-C7-C8 -3°; C2-C3-C11-C12 172° | 0.000
2: C1-C2-C3-S4 116°; C2-C3-S4-C5 -65°; C3-S4-C5-C6 148°; C5-C6-C7-C8 4°; C2-C3-C11-C12 172° | 0.016
3: C1-C2-C3-S4 -115°; C2-C3-S4-C5 64°; C3-S4-C5-C6 139°; C5-C6-C7-C8 123°; C2-C3-C11-C12 69° | 0.049
4: C1-C2-C3-S4 116°; C2-C3-S4-C5 -65°; C3-S4-C5-C6 145°; C5-C6-C7-C8 -115°; C2-C3-C11-C12 -54° | 0.061